## Deprotonation enthalpies (computed, isolated molecules, 298.15 K, ±0.5 kcal/mol)

### O=C(Oc1ncsn1)C1CCC(S(=O)(=O)NC2CCCS2)CC1

ion formed                                   atom  deprotonation enthalpy (kcal/mol)
O=C(Oc1ncsn1)C1CCC(S(=O)(=O)[N-]C2CCCS2)CC1  N     337.0
O=C(Oc1ncsn1)[C-]1CCC(S(=O)(=O)NC2CCCS2)CC1  C     352.9
O=C(Oc1ncsn1)C1CC[C-](S(=O)(=O)NC2CCCS2)CC1  C     363.5

### C=CNCC1CCSC1

ion formed       atom  deprotonation enthalpy (kcal/mol)
C=C[N-]CC1CCSC1  N     363.3

### CC(C)CC(O)CCN

ion formed        atom  deprotonation enthalpy (kcal/mol)
CC(C)CC([O-])CCN  O     366.3

### FC(F)C1CCNS1

ion formed       atom  deprotonation enthalpy (kcal/mol)
FC(F)C1CC[N-]S1  N     368.8

### CS(=O)(=O)C1CCC([N+](=O)[O-])C1

ion formed                            atom  deprotonation enthalpy (kcal/mol)
CS(=O)(=O)C1CC[C-]([N+](=O)[O-])C1    C     347.1
[CH2-]S(=O)(=O)C1CCC([N+](=O)[O-])C1  C     357.5
CS(=O)(=O)[C-]1CCC([N+](=O)[O-])C1    C     361.3

### N#CCC(=O)C=CCC(=O)O

ion formed               atom  deprotonation enthalpy (kcal/mol)
N#C[CH-]C(=O)C=CCC(=O)O  C     315.8
N#CCC(=O)C=C[CH-]C(=O)O  C     325.6
N#CCC(=O)C=CCC(=O)[O-]   O     328.7

### CC(=O)Oc1cccc(C(=O)CC(C)C)c1

ion formed                         atom  deprotonation enthalpy (kcal/mol)
[CH2-]C(=O)Oc1cccc(C(=O)CC(C)C)c1  C     355.2
CC(=O)Oc1cccc(C(=O)[CH-]C(C)C)c1   C     356.4

### O=C(OCCO)c1cccc(S)c1

ion formed               atom  deprotonation enthalpy (kcal/mol)
O=C(OCCO)c1cccc([S-])c1  S     331.4
O=C(OCC[O-])c1cccc(S)c1  O     367.5

### CS(=O)(=O)C=CCCl

ion formed             atom  deprotonation enthalpy (kcal/mol)
[CH2-]S(=O)(=O)C=CCCl  C     359.8

### OB(O)c1ccccn1 (2-dihydroxyborylpyridine)

ion formed        atom  deprotonation enthalpy (kcal/mol)
[O-]B(O)c1ccccn1  O     357.2